# Computed tautomers (gas phase, 298.15 K, from a machine-learned potential, ±1.2 kJ/mol)

tautomer A: tautomer B | ΔH (A to B) (kJ/mol) | ΔG (A to B) (kJ/mol) | B at equilibrium (%)
CC(C=O)CN: CC(=CO)CN | 19.3 | 21.0 | <1